# Geometry, computed (gas phase, Å, at the energy minimum)

32
C10H14BNO4S2
B 1.616 -2.441 -1.468
H 2.194 -1.054 2.191
C -2.122 0.105 1.916
C 0.536 -0.103 1.195
O 2.860 -2.489 -2.059
H 0.379 0.781 0.575
C -1.080 -1.166 -0.403
N 1.414 -1.473 -0.467
C -0.304 3.632 -2.161
H -1.923 3.880 0.606
S -0.473 0.049 2.674
C 2.516 -0.670 0.080
C -1.074 3.400 -1.265
H -1.063 -0.245 -0.985
H 2.956 -3.155 -2.738
C 2.023 -0.256 1.466
C -2.470 1.482 1.398
O 0.574 -3.287 -1.796
H -1.259 -2.008 -1.069
O -3.330 2.183 1.862
H 0.374 3.836 -2.952
H 0.107 -2.204 1.034
H 2.697 0.213 -0.537
H 2.492 0.657 1.828
H -2.810 -0.080 2.740
C 0.217 -1.343 0.366
H -3.040 3.147 -0.544
H 3.436 -1.249 0.114
C -2.013 3.137 -0.184
O -1.708 1.837 0.347
S -2.504 -1.195 0.717
H 0.781 -3.922 -2.479
SMILES: C#CCOC(=O)[C@H]1SC[C@@H]2[C@H](CCN2B(O)O)S1

32
C10H14BNO4S2
H 6.238 -1.958 -4.755
C -1.844 1.778 1.976
S 0.510 1.554 -0.243
O 3.044 -0.677 -2.012
H -2.566 2.204 2.675
C -0.947 -1.031 0.037
C -1.301 1.489 -0.333
S -0.261 -1.062 -1.630
C 4.235 -1.407 -1.669
H -1.245 3.443 0.673
H 3.953 -2.355 -1.215
H -2.859 2.783 0.368
H 1.134 0.676 -2.416
C -1.837 2.530 0.651
H -0.133 -0.988 0.759
H -3.883 -2.180 2.434
C 2.262 -0.397 -0.955
H -1.492 -1.962 0.175
O -3.399 -1.643 1.805
O -3.314 -0.240 3.695
H 4.807 -0.839 -0.938
C 0.978 0.259 -1.424
H -2.942 0.561 4.060
H -2.796 -0.057 -0.380
C 5.661 -1.799 -3.878
H -1.610 1.685 -1.356
C -1.887 0.160 0.190
H -0.854 1.807 2.440
B -2.972 -0.472 2.382
N -2.223 0.426 1.591
C 5.003 -1.615 -2.888
O 2.540 -0.673 0.181
SMILES: C#CCOC(=O)[C@H]1SC[C@@H]2[C@@H](CCN2B(O)O)S1

39
C15H16N4O3S
C -1.771 -0.310 0.570
H -2.979 -4.605 3.728
H 1.797 3.093 0.106
H -1.424 -2.945 3.187
H 0.341 -1.515 1.901
N -3.426 -2.059 0.889
H 4.919 0.744 -1.634
N -1.475 -1.038 1.618
H -0.526 4.285 -2.131
H 0.184 0.552 1.856
H 1.992 -2.401 -0.098
C 0.506 2.147 -4.294
C 3.440 2.058 -0.798
S -3.213 -0.837 -0.212
C 1.386 -1.578 0.280
N -0.984 0.753 0.171
N -2.351 -2.862 2.809
H 3.966 2.965 -1.061
C -3.175 -4.054 2.813
C 2.220 2.127 -0.136
C 3.281 -0.336 -0.762
C -2.444 -2.006 1.753
O -0.649 2.574 -1.084
H -4.223 -3.768 2.791
H 1.061 1.690 -5.075
C -0.876 3.275 -2.318
C -1.401 1.478 -0.920
C -0.126 2.660 -3.408
H -2.981 -4.696 1.951
C 0.208 1.148 0.950
H 0.407 -1.653 -0.203
O -2.339 1.169 -1.615
O 1.256 -1.747 1.681
H 0.088 2.193 1.228
C 1.516 0.978 0.215
H 3.703 -1.305 -0.993
C 2.059 -0.280 -0.095
H -1.940 3.285 -2.540
C 3.971 0.817 -1.119
SMILES: C#CCOC(=O)N(Cc1ccccc1CO)c1nc(NC)ns1

31
C12H9BN4O5
C 0.003 0.472 0.371
N -4.136 -0.139 -0.710
N -3.600 -0.470 0.364
O -2.241 -0.249 -3.645
H 2.226 -2.567 1.886
N -2.729 -0.887 -2.494
O 0.421 2.623 -0.574
H 2.925 2.723 -1.136
C -1.366 0.556 0.139
O 2.132 1.465 0.305
H 2.613 3.474 0.426
N -3.330 1.299 -2.503
O 1.653 -3.272 2.186
C -1.635 -1.642 1.108
H -2.342 1.682 -4.351
H -1.775 1.459 -0.294
H -2.293 -2.444 1.413
C -3.345 0.080 -1.876
C 2.975 2.570 -0.059
H 1.621 -0.697 1.100
C -2.633 1.020 -3.555
C 0.839 1.636 -0.023
C 4.332 2.254 0.364
C -0.257 -1.750 1.318
C 5.461 2.015 0.705
B 0.324 -3.049 1.977
H 6.456 1.804 1.008
O -0.558 -4.007 2.362
C 0.551 -0.674 0.943
C -2.173 -0.517 0.495
H -0.119 -4.767 2.751
SMILES: C#CCOC(=O)c1cc(/N=N\c2ncon2)cc(B(O)O)c1

29
C10H12F3NO3
H -0.554 1.502 -2.153
C -0.494 1.013 -1.184
F 1.188 -2.924 -0.738
H 1.480 0.204 -1.508
F -2.724 1.600 -0.694
O -2.424 0.244 -3.053
H 1.607 -2.453 1.155
C -0.843 -1.366 0.515
C -1.871 0.535 -0.790
C 0.497 -0.146 -1.203
N -2.459 -0.284 -1.956
H -1.668 0.469 1.280
H -1.113 -2.152 -0.188
C 1.537 -1.984 0.174
O -2.926 -1.385 -1.713
H -0.808 -1.802 1.514
H 0.200 -0.893 -1.942
C 2.031 0.855 1.138
F 2.779 -1.544 -0.172
H -0.205 1.753 -0.437
C 1.829 2.047 1.957
C -1.888 -0.254 0.495
O 0.855 0.056 1.232
H 1.520 3.903 3.219
H 2.901 0.302 1.492
H -2.884 -0.657 0.662
H 2.229 1.156 0.109
C 0.542 -0.832 0.163
C 1.665 3.035 2.626
SMILES: C#CCO[C@@]1(C(F)F)CC[C@](F)([N+](=O)[O-])CC1

43
C14H24N2OS2
C 1.458 -0.139 1.207
O 1.519 -0.552 2.604
H 0.305 -3.284 0.255
C 0.592 -0.926 -1.099
S -0.300 2.270 -1.248
C -0.773 -0.509 -1.635
H 1.522 1.853 1.891
H -3.378 0.284 -1.287
C -2.774 1.289 -3.081
H 1.479 3.050 -0.000
H -0.407 -1.049 0.809
C -2.351 0.026 -3.813
H -2.135 2.118 -3.388
C 0.957 1.307 1.137
S -0.647 -0.445 -3.441
C -1.319 0.784 -1.028
C 1.020 -2.607 0.724
H -1.423 0.625 0.048
H -0.093 1.340 1.428
H 1.038 -2.810 1.791
C -0.811 -0.726 3.287
H 3.933 0.277 2.335
C -2.716 1.110 -1.568
H -2.388 0.162 -4.893
C 0.608 -1.165 0.426
H 0.877 -0.479 4.488
C 1.165 2.026 -0.197
N 3.675 0.670 1.436
H 0.428 0.940 3.556
H -3.087 2.006 -1.070
C -1.917 -1.184 3.135
C 0.520 -0.147 3.515
H 1.999 -2.844 0.303
N 2.813 -0.221 0.730
H -2.886 -1.596 2.998
H -3.798 1.540 -3.369
H 1.339 -0.195 -1.396
H 0.871 -1.854 -1.602
H -1.496 -1.297 -1.389
H 3.122 -1.180 0.841
H -3.015 -0.804 -3.558
H 4.509 0.784 0.880
H 1.964 1.554 -0.761
SMILES: C#CCO[C@]1(NN)CCS[C@H]2CCCS[C@H]2C[C@H]1C